Computed positions (bohr), relaxed molecules. Atoms in no particular order

atom x y z
C1 0.353 4.591 1.205
H2 1.821 3.278 1.807
C3 2.400 -0.849 -1.535
C4 -0.056 -0.841 -0.590
Cl5 5.537 -6.780 1.900
H6 6.042 -2.676 -1.512
C7 3.392 -4.500 0.943
C8 -1.891 1.203 -1.361
H9 -2.776 2.381 2.418
H10 -1.152 2.090 -3.076
C11 0.951 -4.537 1.910
H12 -2.674 -2.722 1.855
C13 4.138 -2.670 -0.778
H14 -3.511 4.638 0.080
H15 2.969 0.591 -2.873
H16 0.110 6.046 2.639
C17 -2.102 3.249 0.670
H18 0.410 -5.986 3.243
F19 1.216 5.780 -0.982
N20 -4.409 0.115 -1.721
H21 -4.369 -1.178 -3.129
H22 -5.637 1.480 -2.255
C23 -0.761 -2.703 1.138

Bonds of each atom but hydrogen, with their lengths:
C1: H2 2.059, H16 2.057, C17 2.849, F19 2.635
C3: C4 2.632, C13 2.629, H15 2.046
C4: C3 2.632, C8 2.853, C23 2.636
Cl5: C7 3.273
C7: Cl5 3.273, C11 2.626, C13 2.621
C8: C4 2.853, H10 2.067, C17 2.891, N20 2.767
C11: C7 2.626, H18 2.042, C23 2.625
C13: C3 2.629, H6 2.041, C7 2.621
C17: C1 2.849, C8 2.891, H9 2.065, H14 2.065
F19: C1 2.635
N20: C8 2.767, H21 1.912, H22 1.912
C23: C4 2.636, C11 2.625, H12 2.043

Aromatic bonds: C3:C4, C3:C13, C4:C23, C7:C11, C7:C13, C11:C23

SMILES: N[C@@H](CCF)c1ccc(Cl)cc1

Atoms in the order of the SMILES: N20, C8, C17, C1, F19, C4, C23, C11, C7, Cl5, C13, C3

atom x y z
C1 0.892 0.946 3.150
H2 2.846 0.459 2.693
H3 -3.693 -1.264 -2.138
O4 -0.100 -0.125 -1.077
C5 -1.350 -0.613 -5.314
C6 1.047 0.054 -6.320
H7 0.681 -7.084 1.083
H8 4.862 1.100 -7.976
H9 0.558 0.426 5.116
H10 -2.864 -1.063 -6.607
H11 -2.766 -0.099 1.754
C12 0.439 3.713 2.784
H13 -1.211 -3.998 3.908
H14 -0.683 7.239 4.255
C15 -0.367 5.253 4.604
C16 -1.845 -0.719 -2.833
C17 -0.797 -0.675 1.468
C18 0.514 -5.129 0.521
H19 0.780 4.447 0.902
H20 -0.717 4.564 6.498
C21 3.077 0.607 -7.208
H22 1.218 -4.602 -1.323
C23 -0.521 -3.433 2.062

Bonds of each atom but hydrogen, with their lengths:
C1: H2 2.065, H9 2.061, C12 2.828, C17 2.883
O4: C16 2.546, C17 2.695
C5: C6 2.684, H10 2.041, C16 2.532
C6: C5 2.684, C21 2.284
C12: C1 2.828, C15 2.517, H19 2.049
C15: C12 2.517, H14 2.041, H20 2.046
C16: H3 2.048, O4 2.546, C5 2.532
C17: C1 2.883, O4 2.695, H11 2.071, C23 2.835
C18: H7 2.041, H22 2.043, C23 2.514
C21: C6 2.284, H8 2.005
C23: H13 2.050, C17 2.835, C18 2.514

Double bonds: C5=C16, C12=C15, C18=C23
Triple bond: C6#C21

SMILES: C#C/C=C\O[C@@H](C=C)CC=C

Atoms in the order of the SMILES: C21, C6, C5, C16, O4, C17, C23, C18, C1, C12, C15

atom x y z
H1 3.239 3.240 2.003
H2 3.449 1.286 -5.076
S3 -4.198 -5.093 -1.598
C4 3.592 2.407 -3.354
O5 -2.952 -3.221 4.691
H6 -5.395 -1.664 1.129
P7 0.550 2.399 -1.692
H8 -0.020 3.728 2.652
H9 5.117 1.657 -2.185
C10 -3.889 -1.950 -0.231
H11 -4.366 -6.271 0.633
C12 1.468 3.983 1.251
H13 4.061 4.336 -3.896
N14 -1.503 -1.532 1.008
H15 2.382 -1.192 0.600
C16 0.677 -0.908 -0.530
H17 0.772 -2.199 -2.142
H18 -4.086 -0.620 -1.784
C19 -1.249 -2.328 3.435
H20 0.676 -2.060 4.172
H21 1.678 6.004 0.916

Bonds of each atom but hydrogen, with their lengths:
S3: C10 3.441, H11 2.528
C4: H2 2.060, P7 3.466, H9 2.063, H13 2.058
O5: C19 2.297
P7: C4 3.466, C12 3.466, C16 3.508
C10: S3 3.441, H6 2.049, N14 2.721, H18 2.054
C12: H1 2.063, P7 3.466, H8 2.060, H21 2.059
N14: C10 2.721, C16 2.740, C19 2.567
C16: P7 3.508, N14 2.740, H15 2.065, H17 2.067
C19: O5 2.297, N14 2.567, H20 2.079

Double bond: O5=C19

SMILES: CP(C)CN(C=O)CS

Atoms in the order of the SMILES: C12, P7, C4, C16, N14, C19, O5, C10, S3

atom x y z
H1 0.254 -8.073 -3.417
H2 -4.267 2.861 -3.035
C3 1.029 -5.387 -0.794
H4 -3.802 -1.479 0.711
C5 -2.296 3.333 2.037
N6 1.503 -7.650 -2.048
C7 1.141 5.951 -4.031
H8 4.878 -4.837 0.367
H9 2.573 6.866 -5.146
S10 1.457 5.752 -0.815
N11 0.364 2.219 5.394
H12 3.295 -7.861 -2.647
C13 -2.484 3.827 -2.807
C14 -1.046 4.849 -4.840
H15 -4.157 2.482 1.783
C16 0.034 -0.927 1.946
C17 -1.373 4.180 -0.504
H18 -2.947 -5.378 -1.611
C19 2.478 -1.921 1.810
H20 -2.516 4.927 3.321
H21 2.365 1.267 8.102
H22 -1.608 4.766 -6.798
O23 1.981 0.450 6.530
H24 4.006 -0.963 2.756
C25 -1.890 -2.201 0.665
C26 2.971 -4.105 0.455
C27 -1.417 -4.408 -0.661
C28 -0.526 1.465 3.268

Bonds of each atom but hydrogen, with their lengths:
C3: N6 2.630, C26 2.641, C27 2.638
C5: H15 2.062, C17 2.833, H20 2.059, C28 2.853
N6: H1 1.901, C3 2.630, H12 1.901
C7: H9 2.033, S10 3.238, C14 2.579
S10: C7 3.238, C17 3.252
N11: O23 2.652, C28 2.425
C13: H2 2.041, C14 2.692, C17 2.581
C14: C7 2.579, C13 2.692, H22 2.039
C16: C19 2.642, C25 2.639, C28 2.790
C17: C5 2.833, S10 3.252, C13 2.581
C19: C16 2.642, H24 2.037, C26 2.617
O23: N11 2.652, H21 1.813
C25: H4 2.044, C16 2.639, C27 2.618
C26: C3 2.641, H8 2.045, C19 2.617
C27: C3 2.638, H18 2.046, C25 2.618
C28: C5 2.853, N11 2.425, C16 2.790

Double bond: N11=C28
Aromatic bonds: C3:C26, C3:C27, C7:S10, C7:C14, S10:C17, C13:C14, C13:C17, C16:C19, C16:C25, C19:C26, C25:C27

SMILES: Nc1ccc(/C(Cc2cccs2)=N\O)cc1

Atoms in the order of the SMILES: N6, C3, C26, C19, C16, C28, C5, C17, C13, C14, C7, S10, N11, O23, C25, C27

atom x y z
H1 4.022 -2.886 4.223
C2 1.469 0.418 -1.886
H3 -2.650 0.370 6.533
H4 -3.093 4.373 -8.060
C5 -0.782 2.551 -5.357
H6 -0.072 -6.746 4.157
H7 -2.348 1.585 -1.701
H8 2.166 0.557 -7.317
H9 3.086 3.521 -6.128
C10 -0.365 -0.850 2.055
H11 -0.205 3.306 2.180
C12 -0.642 1.476 -2.820
C13 -2.950 3.571 -6.187
C14 -0.106 -5.315 2.678
H15 2.403 -0.688 6.164
N16 0.020 -2.827 3.838
C17 -0.841 1.687 3.255
H18 3.199 0.344 -2.970
H19 -1.870 -5.504 1.634
H20 -4.618 3.618 -5.006
H21 -2.347 3.851 6.222
H22 -1.971 -1.394 0.874
H23 2.255 -3.948 6.867
H24 1.132 3.348 -8.828
H25 1.474 -5.671 1.384
C26 1.526 2.492 -7.003
C27 2.311 -2.566 5.343
C28 -2.016 1.987 5.458
O29 1.811 -0.661 0.402

Bonds of each atom but hydrogen, with their lengths:
C2: C12 2.539, H18 2.043, O29 2.553
C5: C12 2.759, C13 2.536, C26 2.835
C10: N16 2.690, C17 2.847, H22 2.066, O29 2.739
C12: C2 2.539, C5 2.759, H7 2.043
C13: H4 2.042, C5 2.536, H20 2.044
C14: H6 2.058, N16 2.748, H19 2.058, H25 2.073
N16: C10 2.690, C14 2.748, C27 2.754
C17: C10 2.847, H11 2.045, C28 2.515
C26: C5 2.835, H8 2.062, H9 2.064, H24 2.054
C27: H1 2.070, H15 2.052, N16 2.754, H23 2.058
C28: H3 2.043, C17 2.515, H21 2.042
O29: C2 2.553, C10 2.739

Double bonds: C2=C12, C5=C13, C17=C28

SMILES: C=C[C@@H](O/C=C/C(=C)C)N(C)C

Atoms in the order of the SMILES: C28, C17, C10, O29, C2, C12, C5, C13, C26, N16, C27, C14

atom x y z
O1 2.922 0.003 2.519
H2 -1.418 1.177 5.075
H3 3.919 -0.604 -2.158
N4 1.334 3.161 -0.027
H5 2.278 -3.153 -0.861
H6 -1.493 -3.937 0.343
H7 0.883 -2.827 -5.164
H8 -4.380 1.175 3.533
C9 -2.377 1.562 3.276
H10 -1.645 -1.733 -3.288
H11 2.885 1.467 3.600
C12 1.167 0.492 0.550
N13 -1.444 -0.042 1.230
C14 -1.842 -2.679 1.929
H15 -0.040 3.678 -1.250
H16 -2.139 3.541 2.812
C17 2.047 -1.246 -1.594
H18 -3.810 -2.907 2.479
C19 0.285 -1.333 -3.881
H20 -0.643 -3.261 3.512
C21 0.250 1.028 -5.322
H22 3.014 3.537 -0.855
N23 0.249 2.900 -6.449

Bonds of each atom but hydrogen, with their lengths:
O1: H11 1.820, C12 2.683
N4: C12 2.736, H15 1.911, H22 1.910
C9: H2 2.075, H8 2.056, N13 2.762, H16 2.047
C12: O1 2.683, N4 2.736, N13 2.750, C17 2.897
N13: C9 2.762, C12 2.750, C14 2.757
C14: H6 2.054, N13 2.757, H18 2.056, H20 2.069
C17: H3 2.058, H5 2.056, C12 2.897, C19 2.888
C19: H7 2.058, H10 2.058, C17 2.888, C21 2.766
C21: C19 2.766, N23 2.185
N23: C21 2.185

Triple bond: C21#N23

SMILES: CN(C)[C@@](N)(O)CCC#N

Atoms in the order of the SMILES: C14, N13, C9, C12, N4, O1, C17, C19, C21, N23

atom x y z
C1 -0.701 4.419 2.016
H2 -7.742 -3.324 -3.601
C3 -2.851 0.308 0.999
C4 -6.279 0.128 -2.036
H5 4.189 -2.392 -3.097
H6 -4.072 6.118 -1.352
C7 3.099 1.505 1.882
H8 7.395 -2.608 4.312
H9 7.779 -6.321 1.384
C10 4.752 0.373 3.601
C11 -8.273 -1.346 -3.420
H12 -1.348 6.262 2.630
C13 1.678 3.777 2.633
H14 2.716 5.101 3.806
H15 -4.838 -3.067 0.001
C16 2.937 0.480 -0.546
C17 4.344 -1.632 -1.204
H18 9.391 -4.469 -0.858
C19 -6.032 2.728 -2.382
H20 -8.582 -0.584 -5.307
H21 4.930 1.155 5.483
C22 -2.581 2.908 0.627
C23 7.520 -5.047 -0.212
C24 5.962 -2.791 0.524
H25 6.629 -6.097 -1.739
H26 -7.268 3.692 -3.698
H27 1.704 1.349 -1.923
C28 6.146 -1.751 2.938
C29 -4.226 4.098 -1.058
H30 -10.072 -1.269 -2.416
H31 -1.633 -0.649 2.330
C32 -4.667 -1.053 -0.318

Bonds of each atom but hydrogen, with their lengths:
C1: H12 2.047, C13 2.540, C22 2.783
C3: C22 2.640, H31 2.042, C32 2.624
C4: C11 2.840, C19 2.635, C32 2.635
C7: C10 2.640, C13 2.783, C16 2.640
C10: C7 2.640, H21 2.046, C28 2.626
C11: H2 2.056, C4 2.840, H20 2.058, H30 2.062
C13: C1 2.540, C7 2.783, H14 2.051
C16: C7 2.640, C17 2.622, H27 2.042
C17: H5 2.046, C16 2.622, C24 2.636
C19: C4 2.635, H26 2.047, C29 2.625
C22: C1 2.783, C3 2.640, C29 2.638
C23: H9 2.058, H18 2.062, C24 2.839, H25 2.056
C24: C17 2.636, C23 2.839, C28 2.635
C28: H8 2.045, C10 2.626, C24 2.635
C29: H6 2.047, C19 2.625, C22 2.638
C32: C3 2.624, C4 2.635, H15 2.046

Double bond: C1=C13
Aromatic bonds: C3:C22, C3:C32, C4:C19, C4:C32, C7:C10, C7:C16, C10:C28, C16:C17, C17:C24, C19:C29, C22:C29, C24:C28

SMILES: Cc1ccc(/C=C\c2ccc(C)cc2)cc1

Atoms in the order of the SMILES: C11, C4, C19, C29, C22, C1, C13, C7, C10, C28, C24, C23, C17, C16, C3, C32